Proton affinities of CCc1ccc2ccc(N(C)C)cc2n1, calculated (isolated molecules, 298.15 K, from a machine-learned potential, ±3 kJ/mol)

{"ion_formed": "CCc1ccc2ccc(N(C)C)cc2[nH+]1", "atom": "N", "proton_affinity_kj_per_mol": 1015.8}
{"ion_formed": "CCc1ccc2ccc([NH+](C)C)cc2n1", "atom": "N", "proton_affinity_kj_per_mol": 948.9}